## Bonds broken and formed, calculated (isolated molecules, 298.15 K, bond dissociation enthalpies in kcal/mol, ±0.6 kcal/mol)

CC(=O)Nc1cccc(NC(=O)CC#N)c1 + hydrogen bromide (Br) -> bromomethane (CBr) + N#CCC(=O)Nc1cccc(NC=O)c1: ΔH 11.0 kcal/mol
  broken: C-C in CC(=O)Nc1cccc(NC(=O)CC#N)c1 88.1, Br-H in hydrogen bromide (Br) 87.2
  formed: C-Br in bromomethane (CBr) 70.2, C-H in N#CCC(=O)Nc1cccc(NC=O)c1 94.1